Vibrations, calculated (isolated molecules, harmonic)

O=P(O)(O)O/C=C\S, C2H5O4PS

Vibrational wavenumbers, cm⁻¹: 28, 55, 117, 155, 191, 246, 262, 349, 382, 428, 444, 478, 519, 608, 720, 739, 862, 903, 927, 962, 1013, 1049, 1066, 1098, 1250, 1336, 1381, 1683, 2716, 3212, 3232, 3852, 3855
Zero-point energy: 216 kJ/mol
Entropy at 298.15 K (vibrations below 60 cm^-1 counted as 60): 410.5 J/(mol K)
Rotational constants (GHz): 3.271, 0.737, 0.693

CCN(O)[C@H]1SCC[C@H]1Cl, C6H12ClNOS

Vibrational wavenumbers, cm⁻¹: 68, 89, 106, 129, 168, 214, 220, 258, 325, 355, 358, 371, 449, 498, 537, 662, 701, 758, 770, 811, 834, 883, 930, 972, 1001, 1017, 1052, 1111, 1115, 1135, 1163, 1204, 1213, 1234, 1273, 1304, 1327, 1336, 1368, 1380, 1385, 1399, 1425, 1486, 1492, 1498, 1504, 1519, 3009, 3050, 3070, 3078, 3082, 3089, 3101, 3127, 3128, 3141, 3153, 3799
Zero-point energy: 480 kJ/mol
Entropy at 298.15 K (vibrations below 60 cm^-1 counted as 60): 434.7 J/(mol K)
Rotational constants (GHz): 1.165, 0.876, 0.584

CCN(O)[C@H]1SCC[C@@H]1Cl, C6H12ClNOS

Vibrational wavenumbers, cm⁻¹: 60, 87, 122, 142, 182, 208, 236, 280, 314, 330, 393, 484, 508, 536, 606, 642, 696, 748, 780, 820, 836, 887, 921, 963, 1002, 1020, 1067, 1090, 1118, 1146, 1152, 1178, 1214, 1218, 1258, 1306, 1316, 1322, 1358, 1367, 1398, 1424, 1451, 1481, 1492, 1496, 1497, 1519, 2971, 3054, 3074, 3080, 3081, 3122, 3126, 3131, 3138, 3142, 3147, 3550
Zero-point energy: 480 kJ/mol
Entropy at 298.15 K (vibrations below 60 cm^-1 counted as 60): 429.6 J/(mol K)
Rotational constants (GHz): 1.593, 0.647, 0.573

C[Si](C)(C)OB(O)[C@H]1C[C@H](CO)CN1C(=O)NC1(C#N)CC1, C13H24BN3O4Si

Vibrational wavenumbers, cm⁻¹: 14, 29, 35, 39, 40, 58, 71, 85, 99, 116, 127, 135, 143, 151, 160, 162, 164, 183, 195, 212, 215, 228, 245, 257, 269, 274, 292, 318, 346, 355, 376, 412, 487, 508, 521, 535, 558, 575, 577, 607, 625, 660, 674, 699, 701, 707, 727, 765, 771, 776, 780, 788, 847, 869, 870, 874, 884, 914, 939, 940, 954, 957, 978, 994, 1016, 1034, 1046, 1071, 1071, 1095, 1101, 1115, 1137, 1182, 1198, 1199, 1232, 1239, 1278, 1287, 1289, 1290, 1294, 1303, 1310, 1344, 1353, 1366, 1381, 1384, 1399, 1415, 1427, 1429, 1451, 1459, 1461, 1464, 1466, 1468, 1480, 1496, 1503, 1512, 1526, 1545, 1718, 2285, 2996, 3019, 3025, 3025, 3027, 3029, 3051, 3061, 3071, 3099, 3107, 3109, 3110, 3112, 3114, 3116, 3125, 3159, 3168, 3255, 3269, 3605, 3844, 3893
Zero-point energy: 989 kJ/mol
Entropy at 298.15 K (vibrations below 60 cm^-1 counted as 60): 724.7 J/(mol K)
Rotational constants (GHz): 0.262, 0.228, 0.147